# Calculated conformers (gas phase, atoms numbered as in the SMILES, hydrogens last, ±0.1 kcal/mol)

## Cc1cc(C(F)(F)F)cc(C=O)c1NC(=O)c1nn[nH]n1

conformer: shape | ΔE (kcal/mol)
- 1: C3-C4-C5-F6 36°; C9-C10-C11-O12 -171°; C10-C13-N14-C15 128°; C13-N14-C15-O16 5°; N14-C15-C17-N18 2°; hydrogen bond N14-H···O12 1.99 Å | 0.00
- 2: C3-C4-C5-F6 -126°; C9-C10-C11-O12 170°; C10-C13-N14-C15 -128°; C13-N14-C15-O16 -5°; N14-C15-C17-N18 -2°; hydrogen bond N14-H···O12 1.99 Å | 0.08
- 3: C3-C4-C5-F6 36°; C9-C10-C11-O12 170°; C10-C13-N14-C15 -128°; C13-N14-C15-O16 -7°; N14-C15-C17-N18 177°; hydrogen bond N14-H···O12 1.96 Å | 0.83
- 4: C3-C4-C5-F6 -91°; C9-C10-C11-O12 -13°; C10-C13-N14-C15 -54°; C13-N14-C15-O16 14°; N14-C15-C17-N18 7° | 2.60
- 5: C3-C4-C5-F6 -172°; C9-C10-C11-O12 157°; C10-C13-N14-C15 -49°; C13-N14-C15-O16 2°; N14-C15-C17-N18 6° | 3.68

## O=C[C@H](O)/C=C/C(=O)C1CC1

- 1: O1-C2-C3-O4 -1°; C2-C3-O4-H14 3°; C2-C3-C5-C6 119°; C5-C6-C7-O8 0°; C6-C7-C9-C10 147°; hydrogen bond O4-H···O1 2.03 Å | 0.00
- 2: O1-C2-C3-O4 0°; C2-C3-O4-H14 3°; C2-C3-C5-C6 -98°; C5-C6-C7-O8 -169°; C6-C7-C9-C10 153°; hydrogen bond O4-H···O1 2.04 Å | 0.98
- 3: O1-C2-C3-O4 -148°; C2-C3-O4-H14 75°; C2-C3-C5-C6 117°; C5-C6-C7-O8 2°; C6-C7-C9-C10 148° | 3.56

## C=CC/C=C\c1cccc(B(O)O)c1

- 1: C1-C2-C3-C4 -136°; C2-C3-C4-C5 105°; C4-C5-C6-C7 142°; C9-C10-B11-O12 -1°; C10-B11-O12-H25 -180° | 0.00
- 2: C1-C2-C3-C4 -131°; C2-C3-C4-C5 105°; C4-C5-C6-C7 144°; C9-C10-B11-O12 -20°; C10-B11-O12-H25 -4° | 2.79
- 3: C1-C2-C3-C4 129°; C2-C3-C4-C5 -108°; C4-C5-C6-C7 41°; C9-C10-B11-O12 179°; C10-B11-O12-H25 -180° | 3.32
- 4: C1-C2-C3-C4 -117°; C2-C3-C4-C5 -132°; C4-C5-C6-C7 139°; C9-C10-B11-O12 151°; C10-B11-O12-H25 -5° | 3.88

## O=CC[C@H](CF)CCCl

- 1: O1-C2-C3-C4 -2°; C2-C3-C4-C5 -70°; C3-C4-C5-F6 -68°; C3-C4-C7-C8 177°; C4-C7-C8-Cl9 58° | 0.00
- 2: O1-C2-C3-C4 3°; C2-C3-C4-C5 -169°; C3-C4-C5-F6 -59°; C3-C4-C7-C8 -130°; C4-C7-C8-Cl9 -62° | 1.01
- 3: O1-C2-C3-C4 -4°; C2-C3-C4-C5 -70°; C3-C4-C5-F6 -62°; C3-C4-C7-C8 -69°; C4-C7-C8-Cl9 -177° | 1.37
- 4: O1-C2-C3-C4 -4°; C2-C3-C4-C5 67°; C3-C4-C5-F6 170°; C3-C4-C7-C8 -49°; C4-C7-C8-Cl9 -56° | 1.41
- 5: O1-C2-C3-C4 3°; C2-C3-C4-C5 61°; C3-C4-C5-F6 51°; C3-C4-C7-C8 -176°; C4-C7-C8-Cl9 58° | 1.42

## CO[SiH2]P(C)C

- 1: C1-O2-Si3-P4 -180°; O2-Si3-P4-C5 51° | 0.00
- 2: C1-O2-Si3-P4 64°; O2-Si3-P4-C5 176° | 0.17
- 3: C1-O2-Si3-P4 -178°; O2-Si3-P4-C5 71° | 0.65

## FC(F)(F)c1cnoc1CNc1cccc2c1[C@H](Cl)CCCC2

- 1: F1-C2-C5-C6 39°; O8-C9-C10-N11 125°; C9-C10-N11-C12 -65°; C10-N11-C12-C13 -5° | 0.00
- 2: F1-C2-C5-C6 -42°; O8-C9-C10-N11 -49°; C9-C10-N11-C12 -66°; C10-N11-C12-C13 -11° | 0.46
- 3: F1-C2-C5-C6 142°; O8-C9-C10-N11 129°; C9-C10-N11-C12 178°; C10-N11-C12-C13 -5° | 0.65
- 4: F1-C2-C5-C6 -87°; O8-C9-C10-N11 -93°; C9-C10-N11-C12 -178°; C10-N11-C12-C13 -8° | 1.08
- 5: F1-C2-C5-C6 24°; O8-C9-C10-N11 52°; C9-C10-N11-C12 180°; C10-N11-C12-C13 -7° | 1.16